Calculated effects of one substituent (gas phase, 298.15 K, machine-learned potential, ±0.02 eV)

Deprotonation enthalpy

{"substituent": "4-(trifluoromethyl)phenyl", "molecule": "O=C(O)CNC(=O)Nc1ccc(C(F)(F)F)cc1", "product": "O=C(O)C[N-]C(=O)Nc1ccc(C(F)(F)F)cc1", "deprotonation_enthalpy_ev": 14.218}
{"substituent": "dihydroxyboryl", "molecule": "O=C(O)CNC(=O)NB(O)O", "product": "O=C(O)C[N-]C(=O)NB(O)O", "deprotonation_enthalpy_ev": 14.344}
{"substituent": "cyanomethyl", "molecule": "N#CCNC(=O)NCC(=O)O", "product": "N#CCNC(=O)[N-]CC(=O)O", "deprotonation_enthalpy_ev": 14.365}
{"substituent": "fluoromethyl", "molecule": "O=C(O)CNC(=O)NCF", "product": "O=C(O)C[N-]C(=O)NCF", "deprotonation_enthalpy_ev": 14.510}
{"substituent": "hydroxymethyl", "molecule": "O=C(O)CNC(=O)NCO", "product": "O=C(O)C[N-]C(=O)NCO", "deprotonation_enthalpy_ev": 14.557}
{"substituent": "2-hydroxyethyl", "molecule": "O=C(O)CNC(=O)NCCO", "product": "O=C(O)C[N-]C(=O)NCCO", "deprotonation_enthalpy_ev": 14.561}
{"substituent": "vinyl", "molecule": "C=CNC(=O)NCC(=O)O", "product": "C=CNC(=O)[N-]CC(=O)O", "deprotonation_enthalpy_ev": 14.571}
{"substituent": "propargyl", "molecule": "C#CCNC(=O)NCC(=O)O", "product": "C#CCNC(=O)[N-]CC(=O)O", "deprotonation_enthalpy_ev": 14.622}
{"substituent": "aminomethyl", "molecule": "NCNC(=O)NCC(=O)O", "product": "NCNC(=O)[N-]CC(=O)O", "deprotonation_enthalpy_ev": 14.634}
{"substituent": "benzyl", "molecule": "O=C(O)CNC(=O)NCc1ccccc1", "product": "O=C(O)C[N-]C(=O)NCc1ccccc1", "deprotonation_enthalpy_ev": 14.642}
{"substituent": "H", "molecule": "NC(=O)NCC(=O)O", "product": "NC(=O)[N-]CC(=O)O", "deprotonation_enthalpy_ev": 14.737}
{"substituent": "dimethylamino", "molecule": "CN(C)NC(=O)NCC(=O)O", "product": "CN(C)NC(=O)[N-]CC(=O)O", "deprotonation_enthalpy_ev": 14.863}

{"substituent": "nitro", "molecule": "O=[N+]([O-])CC=S", "product": "O=[N+]([O-])[CH-]C=S", "deprotonation_enthalpy_ev": 13.687}
{"substituent": "formyl", "molecule": "O=CCC=S", "product": "O=C[CH-]C=S", "deprotonation_enthalpy_ev": 13.859}
{"substituent": "cyano", "molecule": "N#CCC=S", "product": "N#C[CH-]C=S", "deprotonation_enthalpy_ev": 13.872}
{"substituent": "carbamoyl", "molecule": "NC(=O)CC=S", "product": "NC(=O)[CH-]C=S", "deprotonation_enthalpy_ev": 13.996}
{"substituent": "methylsulfonyl", "molecule": "CS(=O)(=O)CC=S", "product": "CS(=O)(=O)[CH-]C=S", "deprotonation_enthalpy_ev": 14.018}
{"substituent": "carboxy", "molecule": "O=C(O)CC=S", "product": "O=C(O)[CH-]C=S", "deprotonation_enthalpy_ev": 14.067}
{"substituent": "acetyl", "molecule": "CC(=O)CC=S", "product": "CC(=O)[CH-]C=S", "deprotonation_enthalpy_ev": 14.077}
{"substituent": "methoxycarbonyl", "molecule": "COC(=O)CC=S", "product": "COC(=O)[CH-]C=S", "deprotonation_enthalpy_ev": 14.158}
{"substituent": "methylsulfinyl", "molecule": "CS(=O)CC=S", "product": "CS(=O)[CH-]C=S", "deprotonation_enthalpy_ev": 14.236}

Proton affinity

{"substituent": "chloro", "molecule": "N#CCOC(=O)C(N)Cl", "product": "N#CCOC(=O)C([NH3+])Cl", "proton_affinity_ev": 8.615}
{"substituent": "bromo", "molecule": "N#CCOC(=O)C(N)Br", "product": "N#CCOC(=O)C([NH3+])Br", "proton_affinity_ev": 8.621}
{"substituent": "mercapto", "molecule": "N#CCOC(=O)C(N)S", "product": "N#CCOC(=O)C([NH3+])S", "proton_affinity_ev": 8.979}
{"substituent": "ethynyl", "molecule": "C#CC(N)C(=O)OCC#N", "product": "C#CC([NH3+])C(=O)OCC#N", "proton_affinity_ev": 9.086}
{"substituent": "carboxy", "molecule": "N#CCOC(=O)C(N)C(=O)O", "product": "N#CCOC(=O)C([NH3+])C(=O)O", "proton_affinity_ev": 9.098}
{"substituent": "methylthio", "molecule": "CSC(N)C(=O)OCC#N", "product": "CSC([NH3+])C(=O)OCC#N", "proton_affinity_ev": 9.208}
{"substituent": "methyl", "molecule": "CC(N)C(=O)OCC#N", "product": "CC([NH3+])C(=O)OCC#N", "proton_affinity_ev": 9.228}
{"substituent": "amino", "molecule": "N#CCOC(=O)C(N)N", "product": "N#CCOC(=O)C(N)[NH3+]", "proton_affinity_ev": 9.247}
{"substituent": "carbamoyl", "molecule": "N#CCOC(=O)C(N)C(N)=O", "product": "N#CCOC(=O)C([NH3+])C(N)=O", "proton_affinity_ev": 9.336}
{"substituent": "hydroxymethyl", "molecule": "N#CCOC(=O)C(N)CO", "product": "N#CCOC(=O)C([NH3+])CO", "proton_affinity_ev": 9.343}
{"substituent": "isopropyl", "molecule": "CC(C)C(N)C(=O)OCC#N", "product": "CC(C)C([NH3+])C(=O)OCC#N", "proton_affinity_ev": 9.386}
{"substituent": "aminomethyl", "molecule": "N#CCOC(=O)C(N)CN", "product": "N#CCOC(=O)C([NH3+])CN", "proton_affinity_ev": 9.649}